**Conformers (computed, gas phase, atoms numbered as in the SMILES, hydrogens last, from a machine-learned potential, ±0.4 kJ/mol)**

C=C[C@@H]1[C@H](OCC)N(CN)[C@@]1(C)C(C)C

conformer  shape                                                                                         energy above the lowest (kJ/mol)
1          C1-C2-C3-C4 -135°; C3-C4-O5-C6 98°; C4-O5-C6-C7 -179°; C4-N8-C9-N10 73°; N8-C9-N10-H28 67°    0.0
2          C1-C2-C3-C4 -133°; C3-C4-O5-C6 109°; C4-O5-C6-C7 85°; C4-N8-C9-N10 73°; N8-C9-N10-H28 67°     4.2
3          C1-C2-C3-C4 -134°; C3-C4-O5-C6 118°; C4-O5-C6-C7 -74°; C4-N8-C9-N10 173°; N8-C9-N10-H28 176°  6.2
4          C1-C2-C3-C4 -132°; C3-C4-O5-C6 97°; C4-O5-C6-C7 89°; C4-N8-C9-N10 161°; N8-C9-N10-H28 -46°    9.1
5          C1-C2-C3-C4 -140°; C3-C4-O5-C6 103°; C4-O5-C6-C7 -69°; C4-N8-C9-N10 -149°; N8-C9-N10-H28 49°  10.0

C=C[C@@H]1[C@H](OCC)N(CN)[C@]1(C)C(C)C

conformer  shape                                                                                         energy above the lowest (kJ/mol)
1          C1-C2-C3-C4 32°; C3-C4-O5-C6 76°; C4-O5-C6-C7 -178°; C4-N8-C9-N10 -80°; N8-C9-N10-H28 58°     0.0
2          C1-C2-C3-C4 -125°; C3-C4-O5-C6 -62°; C4-O5-C6-C7 -151°; C4-N8-C9-N10 -78°; N8-C9-N10-H28 61°  0.0
3          C1-C2-C3-C4 -139°; C3-C4-O5-C6 180°; C4-O5-C6-C7 -66°; C4-N8-C9-N10 -87°; N8-C9-N10-H28 -61°  5.3
4          C1-C2-C3-C4 -140°; C3-C4-O5-C6 101°; C4-O5-C6-C7 -71°; C4-N8-C9-N10 -176°; N8-C9-N10-H28 64°  8.4
5          C1-C2-C3-C4 -137°; C3-C4-O5-C6 88°; C4-O5-C6-C7 86°; C4-N8-C9-N10 -169°; N8-C9-N10-H28 -66°   9.8

CCNC[C@@]1(SC)CC[C@@H]([C@@H](O)c2cncc(C(=O)O)n2)C1

conformer  shape                                                                                                                                                            energy above the lowest (kJ/mol)
1          C1-C2-N3-C4 180°; C2-N3-C4-C5 -163°; N3-C4-C5-S6 -45°; C4-C5-S6-C7 -48°; C9-C10-C11-O12 57°; hydrogen bond O12-H···N21 2.09 Å; hydrogen bond O20-H···N21 2.06 Å  0.0
2          C1-C2-N3-C4 -178°; C2-N3-C4-C5 177°; N3-C4-C5-S6 -63°; C4-C5-S6-C7 -176°; C9-C10-C11-O12 172°; hydrogen bond O12-H···N21 2.08 Å                                  3.7
3          C1-C2-N3-C4 176°; C2-N3-C4-C5 -176°; N3-C4-C5-S6 60°; C4-C5-S6-C7 66°; C9-C10-C11-O12 59°                                                                        4.8
4          C1-C2-N3-C4 -62°; C2-N3-C4-C5 -168°; N3-C4-C5-S6 -175°; C4-C5-S6-C7 -57°; C9-C10-C11-O12 55°; hydrogen bond O12-H···N21 2.01 Å                                   5.6
5          C1-C2-N3-C4 -67°; C2-N3-C4-C5 174°; N3-C4-C5-S6 -60°; C4-C5-S6-C7 -60°; C9-C10-C11-O12 165°; hydrogen bond O12-H···N21 2.15 Å                                    6.5

CCNC[C@@]1(SC)CC[C@@H]([C@H](O)c2cncc(C(=O)O)n2)C1

conformer  shape                                                                                                                                                          energy above the lowest (kJ/mol)
1          C1-C2-N3-C4 -176°; C2-N3-C4-C5 -173°; N3-C4-C5-S6 179°; C4-C5-S6-C7 71°; C9-C10-C11-O12 -59°; hydrogen bond O20-H···N21 2.04 Å                                 0.0
2          C1-C2-N3-C4 -81°; C2-N3-C4-C5 171°; N3-C4-C5-S6 -70°; C4-C5-S6-C7 83°; C9-C10-C11-O12 59°; hydrogen bond O12-H···N21 2.05 Å; hydrogen bond O20-H···N21 2.06 Å  2.7
3          C1-C2-N3-C4 60°; C2-N3-C4-C5 167°; N3-C4-C5-S6 -69°; C4-C5-S6-C7 83°; C9-C10-C11-O12 59°; hydrogen bond O12-H···N21 1.98 Å                                     4.2
4          C1-C2-N3-C4 178°; C2-N3-C4-C5 115°; N3-C4-C5-S6 176°; C4-C5-S6-C7 60°; C9-C10-C11-O12 -62°; hydrogen bond O20-H···N21 2.01 Å                                   4.9
5          C1-C2-N3-C4 178°; C2-N3-C4-C5 -162°; N3-C4-C5-S6 -45°; C4-C5-S6-C7 -48°; C9-C10-C11-O12 61°; hydrogen bond O12-H···N21 2.00 Å                                  5.1